Geometry and vibrations, calculated (gas phase, Å, at the energy minimum):

**C=CC[C@@H](C=O)/C=C\C(=O)O, C8H10O3**

Frequencies (harmonic, cm-1): 38, 57, 66, 79, 110, 138, 183, 220, 306, 336, 361, 414, 436, 555, 612, 637, 668, 723, 740, 817, 839, 887, 923, 938, 963, 1002, 1018, 1029, 1059, 1120, 1154, 1177, 1230, 1261, 1272, 1311, 1327, 1342, 1361, 1409, 1455, 1461, 1488, 1685, 1695, 1774, 1787, 2972, 3048, 3057, 3095, 3139, 3147, 3155, 3209, 3237, 3773
Zero-point energy: 438 kJ/mol
Entropy at 298.15 K (vibrations below 60 cm^-1 counted as 60): 454.7 J/(mol K)
Rotational constants (GHz): 1.427, 0.683, 0.517

21
C=CC[C@@H](C=O)/C=C\C(=O)O C8H10O3
O 1.4530 -3.0582 2.0669
H -1.6526 1.0898 -1.7667
C -0.2287 -0.1437 -0.7622
H 1.4249 0.9211 0.2095
C -1.1184 2.9137 0.8217
H 2.2891 -0.8022 1.5982
C 0.8733 -2.3654 1.0661
C 0.2764 -0.7574 -2.0607
C 1.4386 -1.0084 0.9653
H -0.1493 1.9093 -1.4049
C -0.8860 1.2130 -1.0003
O 0.0064 -2.8405 0.3709
H -2.2595 1.1680 0.7236
H -0.3503 3.5358 0.3806
H 0.7557 -1.7430 -1.9490
H 1.0340 -3.9280 2.0708
H -0.9463 -0.8654 -0.3640
C 0.9326 -0.0451 0.1846
H -1.5815 3.2654 1.7319
O 0.1732 -0.2244 -3.1365
C -1.4844 1.7657 0.2541

**NNc1scnc1O, C3H5N3OS**

Frequencies (harmonic, cm-1): 31, 142, 224, 233, 334, 354, 407, 461, 520, 583, 676, 703, 717, 781, 807, 880, 933, 1032, 1157, 1189, 1284, 1312, 1318, 1417, 1444, 1497, 1645, 1680, 3237, 3455, 3560, 3572, 3823
Zero-point energy: 248 kJ/mol
Entropy at 298.15 K (vibrations below 60 cm^-1 counted as 60): 365.2 J/(mol K)
Rotational constants (GHz): 2.442, 1.784, 1.097

13
NNc1scnc1O C3H5N3OS
H 0.3866 1.5003 1.4944
H 2.0698 -1.6681 0.9208
S -0.5825 0.5007 -1.7757
C 0.3376 -0.8956 -2.1334
H 0.3030 -1.3521 -3.1092
H -2.3176 1.5699 0.9569
N -0.3454 1.4183 0.8043
C 0.0065 0.4544 -0.1507
H -1.7337 0.1701 1.5673
N 1.0599 -1.3636 -1.1502
O 1.5204 -0.9007 1.1060
N -1.5702 1.1704 1.5078
C 0.8654 -0.6040 -0.0383